Reaction enthalpies from bond strengths (computed, isolated molecules, 298.15 K, bond dissociation enthalpies in kcal/mol, ±0.5 kcal/mol)

C=CCNCCN + BrBr → C=CCNBr + NCCBr: ΔH 7.4 kcal/mol
  broken: N-C in C=CCNCCN 83.9, Br-Br in BrBr 46.0
  formed: N-Br in C=CCNBr 50.2, C-Br in NCCBr 72.3

C#CC1CCN(OC)C1 + CCl → C + C#CC1CCN(OCCl)C1: ΔH -7.5 kcal/mol
  broken: H-C in C#CC1CCN(OC)C1 96.4, C-Cl in CCl 83.6
  formed: H-C in C 104.7, C-Cl in C#CC1CCN(OCCl)C1 82.8